Conformers (computed, gas phase, atoms numbered as in the SMILES, hydrogens last, ±0.1 kcal/mol):

**COCNC(=O)CN(C)C**

conformer: shape, ΔE (kcal/mol)
- 1: C1-O2-C3-N4 -71°; O2-C3-N4-C5 100°; C3-N4-C5-O6 3°; N4-C5-C7-N8 26°; C5-C7-N8-C9 76°, 0.00
- 2: C1-O2-C3-N4 70°; O2-C3-N4-C5 -101°; C3-N4-C5-O6 -3°; N4-C5-C7-N8 23°; C5-C7-N8-C9 78°, 0.23
- 3: C1-O2-C3-N4 -177°; O2-C3-N4-C5 89°; C3-N4-C5-O6 15°; N4-C5-C7-N8 32°; C5-C7-N8-C9 72°, 1.53
- 4: C1-O2-C3-N4 69°; O2-C3-N4-C5 89°; C3-N4-C5-O6 8°; N4-C5-C7-N8 30°; C5-C7-N8-C9 75°, 1.81
- 5: C1-O2-C3-N4 67°; O2-C3-N4-C5 91°; C3-N4-C5-O6 3°; N4-C5-C7-N8 -24°; C5-C7-N8-C9 160°, 2.13

**COCNC(=O)CNC(C)=O**

- 1: C1-O2-C3-N4 69°; O2-C3-N4-C5 -99°; C3-N4-C5-O6 -5°; N4-C5-C7-N8 -68°; C5-C7-N8-C9 84°; hydrogen bond N4-H···O11 2.02 Å, 0.00
- 2: C1-O2-C3-N4 -71°; O2-C3-N4-C5 -88°; C3-N4-C5-O6 -11°; N4-C5-C7-N8 -74°; C5-C7-N8-C9 82°; hydrogen bond N4-H···O11 2.03 Å, 0.97
- 3: C1-O2-C3-N4 -177°; O2-C3-N4-C5 75°; C3-N4-C5-O6 -167°; N4-C5-C7-N8 179°; C5-C7-N8-C9 -179°, 3.17
- 4: C1-O2-C3-N4 180°; O2-C3-N4-C5 180°; C3-N4-C5-O6 0°; N4-C5-C7-N8 180°; C5-C7-N8-C9 178°, 4.36